Computed bonds broken and formed (gas phase, 298.15 K, bond dissociation enthalpies in kcal/mol, ±0.5 kcal/mol):

COC(C)CC[N+](=O)[O-] + hydrogen chloride (Cl) -> COC(Cl)CC[N+](=O)[O-] + methane (C)
Broken: C-C in COC(C)CC[N+](=O)[O-] 86.7, Cl-H in hydrogen chloride (Cl) 103.0
Formed: C-Cl in COC(Cl)CC[N+](=O)[O-] 83.6, C-H in methane (C) 104.7
ΔH = 189.7 - 188.3 = 1.4 kcal/mol

COCCC(C)C1CC1 + ammonia (N) -> COCN + isopropylcyclopropane (CC(C)C1CC1)
Broken: C-C in COCCC(C)C1CC1 87.2, N-H in ammonia (N) 107.2
Formed: C-N in COCN 87.9, C-H in isopropylcyclopropane (CC(C)C1CC1) 101.7
ΔH = 194.4 - 189.6 = 4.8 kcal/mol

COCCC(C)SC + hydrogen sulfide (S) -> COCCS + CCSC
Broken: C-C in COCCC(C)SC 83.1, S-H in hydrogen sulfide (S) 90.9
Formed: C-S in COCCS 75.9, C-H in CCSC 92.6
ΔH = 174.0 - 168.5 = 5.5 kcal/mol